Computed enthalpies of homolysis of CS(=O)(=O)N1C=CCC1 (gas phase, 298.15 K, from a machine-learned potential, ±2 kJ/mol)

bond: radicals formed; enthalpy of homolysis (kJ/mol)
C-H: CS(=O)(=O)N1[C]=CCC1 + hydrogen atom, [H]; 496
C-H: CS(=O)(=O)N1C=[C]CC1 + hydrogen atom, [H]; 492
C-H: [CH2]S(=O)(=O)N1C=CCC1 + hydrogen atom, [H]; 432
C-H: CS(=O)(=O)N1[CH]CC=C1 + hydrogen atom, [H]; 384
C-H: CS(=O)(=O)N1C=C[CH]C1 + hydrogen atom, [H]; 343
C-S: methyl radical, [CH3] + O=[S](=O)N1C=CCC1; 305
N-S: C[S](=O)=O + C1=C[N]CC1; 232